Acidities (calculated, gas phase, 298.15 K, ±2 kJ/mol):

O=C1NC(=O)C(C2CCC2)C1F

ion formed	atom	deprotonation enthalpy (kJ/mol)
O=C1[N-]C(=O)C(C2CCC2)C1F	N	1403.8
O=C1NC(=O)C(F)[C-]1C1CCC1	C	1446.7
O=C1NC(=O)C(C2CCC2)[C-]1F	C	1492.4

CC(N)C(=O)OCC(C)(C)C

ion formed	atom	deprotonation enthalpy (kJ/mol)
C[C-](N)C(=O)OCC(C)(C)C	C	1550.1
CC([NH-])C(=O)OCC(C)(C)C	N	1605.8